Deprotonation enthalpies (calculated, gas phase, 298.15 K, from a machine-learned potential, ±1.9 kJ/mol):

CC(N)c1ccco1

| ion formed | atom | deprotonation enthalpy (kJ/mol) |
| --- | --- | --- |
| CC([NH-])c1ccco1 | N | 1630 |

N#CCC1CCSC1

| ion formed | atom | deprotonation enthalpy (kJ/mol) |
| --- | --- | --- |
| N#C[CH-]C1CCSC1 | C | 1536 |

NCC(CO)CC1CC1

| ion formed | atom | deprotonation enthalpy (kJ/mol) |
| --- | --- | --- |
| NCC(C[O-])CC1CC1 | O | 1551 |

O=CC1NC(=O)C1CF

| ion formed | atom | deprotonation enthalpy (kJ/mol) |
| --- | --- | --- |
| O=CC1[N-]C(=O)C1CF | N | 1442 |
| O=CC1NC(=O)[C-]1CF | C | 1466 |
| O=C[C-]1NC(=O)C1CF | C | 1475 |

O=[N+]([O-])c1cn[nH]c1

| ion formed | atom | deprotonation enthalpy (kJ/mol) |
| --- | --- | --- |
| O=[N+]([O-])c1cn[n-]c1 | N | 1384 |

ON=Cc1nnns1

| ion formed | atom | deprotonation enthalpy (kJ/mol) |
| --- | --- | --- |
| [O-]N=Cc1nnns1 | O | 1360 |

OCC1COC(Cl)C1

| ion formed | atom | deprotonation enthalpy (kJ/mol) |
| --- | --- | --- |
| [O-]CC1COC(Cl)C1 | O | 1521 |

OCn1cnnn1

| ion formed | atom | deprotonation enthalpy (kJ/mol) |
| --- | --- | --- |
| [O-]Cn1cnnn1 | O | 1433 |

CSC(Br)CO

| ion formed | atom | deprotonation enthalpy (kJ/mol) |
| --- | --- | --- |
| CSC(Br)C[O-] | O | 1512 |